Vibrations, computed (isolated molecules, harmonic):

c1cc(CS[C@H]2CCC[C@@H]3CCCCC[C@@H]32)cnn1, C16H24N2S

Harmonic vibrations (cm^-1): 16, 36, 38, 76, 80, 112, 124, 161, 185, 216, 235, 261, 299, 307, 312, 337, 345, 376, 379, 403, 464, 482, 491, 519, 589, 602, 644, 675, 716, 730, 748, 771, 779, 821, 848, 851, 860, 863, 870, 897, 911, 940, 949, 957, 975, 987, 996, 1000, 1021, 1038, 1061, 1071, 1080, 1082, 1097, 1109, 1130, 1148, 1156, 1158, 1170, 1172, 1191, 1225, 1233, 1242, 1255, 1262, 1278, 1289, 1298, 1309, 1310, 1314, 1340, 1348, 1357, 1370, 1377, 1382, 1390, 1393, 1397, 1397, 1405, 1410, 1417, 1478, 1483, 1487, 1488, 1492, 1492, 1497, 1504, 1508, 1515, 1596, 1631, 3002, 3008, 3017, 3021, 3022, 3026, 3027, 3029, 3033, 3044, 3047, 3059, 3059, 3060, 3065, 3069, 3076, 3080, 3085, 3092, 3111, 3167, 3186, 3201
Zero-point energy: 238.3 kcal/mol
Entropy at 298.15 K (vibrations below 60 cm^-1 counted as 60): 557.9 J/(mol K)
Rotational constants (GHz): 0.551, 0.237, 0.192

COCC1=CC(=O)OC1=O, C6H6O4

Harmonic vibrations (cm^-1): 73, 80, 111, 161, 178, 227, 299, 337, 371, 436, 610, 640, 688, 707, 780, 842, 897, 922, 993, 1028, 1037, 1161, 1188, 1189, 1231, 1258, 1267, 1317, 1442, 1485, 1500, 1502, 1519, 1704, 1830, 1896, 2985, 3008, 3014, 3069, 3156, 3270
Zero-point energy: 73.5 kcal/mol
Entropy at 298.15 K (vibrations below 60 cm^-1 counted as 60): 401.3 J/(mol K)
Rotational constants (GHz): 2.546, 0.829, 0.630

O=C(O)C(=O)CC(F)(F)F, C4H3F3O3

Harmonic vibrations (cm^-1): 40, 68, 118, 124, 212, 324, 349, 363, 386, 520, 540, 546, 639, 686, 723, 729, 854, 875, 936, 1067, 1138, 1194, 1247, 1301, 1308, 1393, 1437, 1453, 1785, 1844, 3085, 3131, 3676
Zero-point energy: 48.7 kcal/mol
Entropy at 298.15 K (vibrations below 60 cm^-1 counted as 60): 402.0 J/(mol K)
Rotational constants (GHz): 2.891, 0.740, 0.659

C=Cc1cnccc1C(C)=O, C9H9NO

Harmonic vibrations (cm^-1): 38, 112, 114, 173, 182, 241, 279, 352, 372, 412, 469, 530, 582, 614, 621, 672, 731, 784, 821, 844, 938, 957, 972, 994, 1006, 1041, 1049, 1094, 1101, 1201, 1227, 1252, 1294, 1326, 1335, 1394, 1437, 1454, 1478, 1488, 1519, 1590, 1627, 1674, 1749, 3049, 3122, 3152, 3168, 3178, 3182, 3203, 3214, 3247
Zero-point energy: 99.6 kcal/mol
Entropy at 298.15 K (vibrations below 60 cm^-1 counted as 60): 410.2 J/(mol K)
Rotational constants (GHz): 1.409, 1.156, 0.648

CSc1cnc([P@](C)CP(C)C)c(CCc2cnsc2S)n1, C14H21N3P2S3

Harmonic vibrations (cm^-1): 18, 25, 32, 44, 52, 59, 66, 78, 86, 105, 112, 144, 152, 162, 177, 186, 195, 198, 207, 216, 222, 236, 251, 269, 286, 312, 318, 330, 334, 345, 366, 391, 461, 472, 497, 516, 521, 567, 590, 638, 663, 674, 689, 696, 720, 729, 736, 746, 757, 781, 793, 808, 827, 879, 890, 899, 902, 906, 921, 925, 939, 948, 966, 975, 982, 992, 1012, 1022, 1068, 1090, 1096, 1143, 1153, 1180, 1219, 1229, 1260, 1268, 1314, 1318, 1328, 1331, 1343, 1357, 1378, 1407, 1420, 1427, 1440, 1463, 1464, 1465, 1466, 1475, 1476, 1478, 1479, 1481, 1490, 1553, 1563, 1581, 2598, 3011, 3022, 3026, 3034, 3050, 3061, 3061, 3080, 3100, 3111, 3114, 3122, 3126, 3126, 3128, 3132, 3160, 3164, 3167, 3184
Zero-point energy: 207.0 kcal/mol
Entropy at 298.15 K (vibrations below 60 cm^-1 counted as 60): 725.9 J/(mol K)
Rotational constants (GHz): 0.269, 0.143, 0.118